Computed bond lengths and angles (isolated molecules, atoms numbered as in the SMILES, hydrogens last)

CP(C)C[C@H](O)[SiH3]

| bond | length (Å) |
| --- | --- |
| C1-P2 | 1.833 |
| P2-C3 | 1.835 |
| P2-C4 | 1.848 |
| C4-C5 | 1.529 |
| C5-O6 | 1.428 |
| C5-Si7 | 1.886 |

| angle | value (degrees) |
| --- | --- |
| C1-P2-C3 | 99.8 |
| C1-P2-C4 | 99.4 |
| C3-P2-C4 | 99.6 |
| P2-C4-C5 | 111.4 |
| C4-C5-O6 | 111.3 |
| C4-C5-Si7 | 111.9 |
| O6-C5-Si7 | 106.1 |

CP(C)C[C@H](O)[Si](C)(C)C

| bond | length (Å) |
| --- | --- |
| C1-P2 | 1.835 |
| P2-C3 | 1.834 |
| P2-C4 | 1.848 |
| C4-C5 | 1.528 |
| C5-O6 | 1.433 |
| C5-Si7 | 1.894 |
| Si7-C8 | 1.871 |
| Si7-C9 | 1.864 |
| Si7-C10 | 1.865 |

| angle | value (degrees) |
| --- | --- |
| C1-P2-C3 | 99.6 |
| C1-P2-C4 | 99.5 |
| C3-P2-C4 | 99.5 |
| P2-C4-C5 | 111.5 |
| C4-C5-O6 | 110.8 |
| C4-C5-Si7 | 113.8 |
| O6-C5-Si7 | 106.1 |
| C5-Si7-C8 | 108.3 |
| C5-Si7-C9 | 108.2 |
| C5-Si7-C10 | 108.7 |
| C8-Si7-C9 | 110.4 |
| C8-Si7-C10 | 110.6 |
| C9-Si7-C10 | 110.6 |

CP(C)CCO

| bond | length (Å) |
| --- | --- |
| C1-P2 | 1.833 |
| P2-C3 | 1.835 |
| P2-C4 | 1.845 |
| C4-C5 | 1.523 |
| C5-O6 | 1.416 |

| angle | value (degrees) |
| --- | --- |
| C1-P2-C3 | 99.6 |
| C1-P2-C4 | 99.4 |
| C3-P2-C4 | 99.7 |
| P2-C4-C5 | 111.5 |
| C4-C5-O6 | 112.1 |

CS(=O)(=O)[C@H](O)CCC(=O)O

| bond | length (Å) |
| --- | --- |
| C1-S2 | 1.763 |
| S2=O3 | 1.438 |
| S2=O4 | 1.438 |
| S2-C5 | 1.810 |
| C5-O6 | 1.390 |
| C5-C7 | 1.531 |
| C7-C8 | 1.527 |
| C8-C9 | 1.499 |
| C9=O10 | 1.210 |
| C9-O11 | 1.337 |

| angle | value (degrees) |
| --- | --- |
| C1-S2-O3 | 109.3 |
| C1-S2-O4 | 107.9 |
| C1-S2-C5 | 102.9 |
| O3-S2-O4 | 119.6 |
| O3-S2-C5 | 107.4 |
| O4-S2-C5 | 108.6 |
| S2-C5-O6 | 109.7 |
| S2-C5-C7 | 110.3 |
| O6-C5-C7 | 116.0 |
| C5-C7-C8 | 118.8 |
| C7-C8-C9 | 115.8 |
| C8-C9-O10 | 126.6 |
| C8-C9-O11 | 111.6 |
| O10-C9-O11 | 121.8 |